Geometry, calculated (isolated molecules, Å, at the energy minimum)

32
C13H17NO
C 3.526 0.823 -0.878
H 1.428 1.349 -2.472
H 1.990 3.053 -0.698
C 1.845 -0.137 0.646
C 1.780 2.312 0.073
H 2.409 2.536 0.936
H 0.738 2.440 0.368
C -3.587 -1.811 -1.032
C 0.406 -0.306 1.122
N 0.373 -1.323 3.552
H 0.119 0.755 -1.451
C -4.396 -1.174 -0.093
H -4.031 -2.325 -1.873
H -4.426 -0.033 1.721
H -0.100 0.661 1.165
C -2.208 -1.788 -0.900
H 3.748 1.570 -1.640
C -3.809 -0.522 0.980
H -5.471 -1.191 -0.199
H 2.186 -1.118 0.310
C 2.059 0.907 -0.461
H 3.758 -0.160 -1.290
H -1.563 -2.273 -1.618
O -0.258 -1.159 0.212
H 4.187 1.000 -0.028
C -2.422 -0.493 1.130
C -1.628 -1.124 0.179
C 1.178 0.642 -1.680
H 2.459 0.141 1.506
H -1.995 -0.004 1.992
C 0.378 -0.883 2.483
H 1.329 -0.368 -2.062

Structure: CC(C)(C)C[C@H](C#N)Oc1ccccc1